Geometry and vibrations, calculated (gas phase, Å, at the energy minimum)

COc1cc(/N=N/c2ccn[nH]2)cs1, C8H8N4OS

22
C8H8N4OS
C 2.161 -3.226 -1.734
O 1.049 -2.997 -2.590
C 0.245 -1.998 -2.190
C 0.320 -1.176 -1.109
C -0.777 -0.252 -1.105
N -1.030 0.740 -0.155
N -0.176 0.778 0.776
C -0.447 1.773 1.709
C 0.265 2.090 2.849
C -0.448 3.161 3.414
N -1.517 3.483 2.685
N -1.496 2.628 1.655
C -1.630 -0.403 -2.162
S -1.130 -1.672 -3.198
H 2.716 -4.046 -2.174
H 2.788 -2.336 -1.679
H 1.821 -3.497 -0.734
H 1.083 -1.196 -0.351
H 1.160 1.611 3.199
H -0.237 3.712 4.313
H -2.205 2.652 0.945
H -2.516 0.172 -2.366

Vibrational wavenumbers, cm⁻¹: 43, 63, 70, 101, 149, 162, 208, 262, 273, 332, 353, 382, 409, 521, 539, 566, 574, 631, 632, 676, 711, 748, 771, 806, 814, 856, 880, 896, 928, 994, 1040, 1043, 1058, 1128, 1160, 1184, 1190, 1233, 1252, 1255, 1304, 1354, 1420, 1447, 1464, 1470, 1495, 1502, 1515, 1536, 1590, 1600, 3033, 3106, 3173, 3260, 3260, 3262, 3282, 3678
Zero-point energy: 422.5 kJ/mol
Entropy at 298.15 K (vibrations below 60 cm^-1 counted as 60): 466.7 J/(mol K)
Rotational constants (GHz): 1.669, 0.257, 0.223

COc1cc(NC(C)=O)cc2[nH]ccc12, C11H12N2O2

27
C11H12N2O2
C -0.391 1.772 3.205
O -0.613 2.267 1.900
C -0.383 1.411 0.873
C 0.053 0.109 1.012
C 0.259 -0.715 -0.124
N 0.707 -2.022 0.155
C 0.912 -3.057 -0.713
C 1.329 -4.349 -0.047
O 0.756 -2.979 -1.917
C 0.035 -0.256 -1.407
C -0.403 1.070 -1.513
N -0.702 1.790 -2.640
C -1.097 3.062 -2.282
C -1.060 3.181 -0.922
C -0.619 1.918 -0.416
H -1.035 0.916 3.415
H -0.637 2.584 3.881
H 0.653 1.484 3.344
H 0.240 -0.308 1.992
H 0.869 -2.222 1.125
H 0.448 -4.976 0.079
H 1.792 -4.197 0.926
H 2.021 -4.865 -0.704
H 0.190 -0.894 -2.260
H -0.642 1.442 -3.577
H -1.371 3.780 -3.034
H -1.311 4.056 -0.350

Vibrational wavenumbers, cm⁻¹: 38, 48, 68, 91, 129, 163, 194, 210, 230, 286, 288, 316, 346, 384, 429, 485, 509, 512, 565, 594, 606, 637, 644, 662, 724, 732, 776, 801, 832, 862, 868, 912, 948, 1000, 1016, 1042, 1056, 1086, 1107, 1178, 1183, 1187, 1215, 1244, 1250, 1275, 1338, 1366, 1404, 1418, 1441, 1473, 1478, 1485, 1498, 1505, 1517, 1536, 1558, 1582, 1646, 1677, 1753, 3019, 3054, 3086, 3130, 3157, 3161, 3197, 3253, 3260, 3278, 3647, 3692
Zero-point energy: 570.2 kJ/mol
Entropy at 298.15 K (vibrations below 60 cm^-1 counted as 60): 490.3 J/(mol K)
Rotational constants (GHz): 0.924, 0.404, 0.282

COc1cc(NC(C)=O)ccc1S[C@@H]1CNCNC[C@H]2CCC[C@H]21, C18H27N3O2S

51
C18H27N3O2S
C 0.368 -2.781 -1.409
O 0.210 -1.950 -0.272
C 1.334 -1.488 0.323
C 2.608 -1.774 -0.163
C 3.725 -1.281 0.512
N 5.039 -1.540 0.084
C 5.465 -2.283 -0.984
C 6.967 -2.372 -1.123
O 4.721 -2.843 -1.765
C 3.568 -0.501 1.655
C 2.292 -0.208 2.113
C 1.156 -0.691 1.469
S -0.441 -0.348 2.125
C -1.138 0.692 0.785
C -0.373 2.032 0.698
N -0.102 2.547 -0.637
C -1.247 2.864 -1.459
N -2.125 1.735 -1.770
C -3.451 1.769 -1.167
C -3.450 1.884 0.356
C -4.861 1.570 0.870
C -4.920 0.027 0.942
C -3.451 -0.447 0.943
C -2.623 0.832 1.115
H 0.937 -3.679 -1.164
H 0.865 -2.249 -2.221
H -0.637 -3.055 -1.712
H 2.757 -2.377 -1.040
H 5.758 -1.130 0.653
H 7.233 -2.096 -2.140
H 7.262 -3.407 -0.971
H 7.509 -1.740 -0.423
H 4.435 -0.117 2.178
H 2.161 0.406 2.993
H -1.011 0.137 -0.140
H 0.595 1.915 1.183
H -0.913 2.797 1.262
H 0.482 1.883 -1.130
H -0.862 3.279 -2.391
H -1.807 3.657 -0.957
H -2.214 1.627 -2.769
H -4.061 2.605 -1.544
H -3.965 0.851 -1.458
H -3.150 2.894 0.641
H -4.987 1.998 1.865
H -5.638 1.993 0.232
H -5.463 -0.385 0.093
H -5.446 -0.298 1.838
H -3.242 -1.177 1.721
H -3.187 -0.914 -0.009
H -2.685 1.134 2.170

Vibrational wavenumbers, cm⁻¹: 7, 16, 20, 32, 42, 66, 79, 100, 108, 120, 123, 147, 159, 176, 211, 219, 221, 240, 263, 275, 292, 294, 310, 349, 366, 382, 399, 421, 435, 454, 475, 514, 526, 533, 553, 577, 611, 615, 629, 653, 672, 690, 720, 740, 754, 765, 772, 791, 811, 840, 879, 893, 906, 909, 937, 959, 968, 970, 982, 992, 1008, 1023, 1032, 1035, 1044, 1058, 1061, 1066, 1107, 1109, 1127, 1162, 1165, 1173, 1180, 1186, 1200, 1204, 1219, 1228, 1231, 1240, 1247, 1266, 1285, 1290, 1294, 1301, 1306, 1322, 1329, 1336, 1345, 1350, 1370, 1371, 1388, 1406, 1407, 1410, 1421, 1441, 1478, 1479, 1486, 1490, 1494, 1498, 1499, 1503, 1506, 1511, 1512, 1522, 1523, 1525, 1553, 1635, 1646, 1754, 2940, 2972, 3022, 3028, 3032, 3044, 3045, 3051, 3058, 3064, 3070, 3084, 3086, 3092, 3100, 3104, 3120, 3121, 3141, 3151, 3159, 3173, 3198, 3273, 3515, 3558, 3645
Zero-point energy: 1155.3 kJ/mol
Entropy at 298.15 K (vibrations below 60 cm^-1 counted as 60): 681.0 J/(mol K)
Rotational constants (GHz): 0.475, 0.105, 0.104

COc1cc(NN)c([P@@](C)CN)c([C@@H](N)Nc2cnsn2)c1, C12H20N7OPS

42
C12H20N7OPS
C -3.022 -1.293 4.073
O -1.917 -1.714 3.294
C -1.455 -0.844 2.361
C -2.005 0.403 2.130
C -1.455 1.230 1.141
N -2.091 2.439 0.865
N -2.835 3.023 1.914
C -0.324 0.828 0.389
P 0.356 2.084 -0.758
C 2.117 2.289 -0.282
C 0.486 1.262 -2.407
N 0.806 2.314 -3.374
C 0.184 -0.466 0.641
C 1.301 -1.058 -0.189
N 2.191 -1.877 0.632
N 0.700 -1.865 -1.239
C 1.511 -2.350 -2.233
C 1.117 -3.337 -3.196
N 2.038 -3.594 -4.096
S 3.325 -2.651 -3.758
N 2.734 -1.890 -2.432
C -0.366 -1.288 1.610
H -3.894 -1.099 3.448
H -2.781 -0.396 4.645
H -3.235 -2.112 4.752
H -2.852 0.773 2.682
H -1.522 3.071 0.319
H -2.278 3.720 2.397
H -3.636 3.484 1.508
H 2.682 1.364 -0.186
H 2.577 2.903 -1.056
H 2.164 2.831 0.661
H -0.457 0.735 -2.589
H 1.288 0.525 -2.438
H 0.952 1.918 -4.293
H 0.040 2.971 -3.444
H 1.841 -0.272 -0.706
H 3.025 -2.085 0.096
H 2.478 -1.352 1.450
H -0.000 -2.511 -0.907
H 0.164 -3.843 -3.223
H 0.048 -2.268 1.800

Vibrational wavenumbers, cm⁻¹: 24, 32, 39, 50, 67, 83, 91, 97, 118, 121, 134, 139, 165, 172, 184, 194, 215, 238, 258, 260, 266, 276, 288, 289, 325, 333, 361, 371, 387, 425, 493, 504, 515, 540, 578, 613, 622, 641, 655, 665, 691, 698, 705, 730, 733, 757, 778, 804, 813, 865, 868, 872, 874, 886, 900, 904, 943, 961, 962, 1014, 1050, 1054, 1068, 1070, 1109, 1119, 1132, 1156, 1182, 1188, 1209, 1224, 1248, 1261, 1270, 1291, 1318, 1324, 1327, 1345, 1370, 1401, 1411, 1430, 1455, 1470, 1471, 1476, 1486, 1491, 1505, 1517, 1527, 1541, 1574, 1622, 1642, 1650, 1650, 1687, 3000, 3025, 3039, 3094, 3095, 3128, 3129, 3146, 3158, 3207, 3214, 3247, 3468, 3490, 3500, 3508, 3579, 3583, 3586, 3590
Zero-point energy: 889.4 kJ/mol
Entropy at 298.15 K (vibrations below 60 cm^-1 counted as 60): 681.0 J/(mol K)
Rotational constants (GHz): 0.354, 0.148, 0.116

COc1cc(NN)c([P@@](C)CN)c([C@H](N)Nc2cnsn2)c1, C12H20N7OPS

42
C12H20N7OPS
C -0.094 2.365 4.147
O -1.071 1.899 3.236
C -0.623 1.403 2.056
C 0.708 1.320 1.707
C 1.066 0.771 0.464
N 2.412 0.555 0.227
N 3.330 1.494 0.738
C 0.087 0.387 -0.476
P 0.397 0.095 -2.259
C 1.771 1.250 -2.681
C 1.260 -1.533 -2.423
N 2.449 -1.716 -1.585
C -1.272 0.446 -0.056
C -2.374 -0.029 -0.997
N -3.697 0.147 -0.408
N -2.244 -1.431 -1.382
C -1.905 -2.385 -0.446
C -2.321 -2.393 0.926
N -1.898 -3.443 1.596
S -1.040 -4.368 0.561
N -1.172 -3.434 -0.777
C -1.615 0.932 1.188
H -0.641 2.734 5.008
H 0.573 1.558 4.454
H 0.495 3.174 3.711
H 1.501 1.632 2.366
H 2.654 0.098 -0.641
H 4.150 0.997 1.056
H 3.614 2.137 0.007
H 1.711 1.456 -3.749
H 1.631 2.189 -2.146
H 2.761 0.851 -2.464
H 0.512 -2.317 -2.278
H 1.567 -1.566 -3.471
H 2.160 -1.983 -0.651
H 3.005 -2.484 -1.940
H -2.256 0.515 -1.937
H -3.892 1.132 -0.277
H -4.378 -0.214 -1.064
H -1.747 -1.553 -2.252
H -2.932 -1.638 1.392
H -2.641 0.950 1.520

Vibrational wavenumbers, cm⁻¹: 23, 26, 46, 57, 67, 75, 95, 122, 137, 140, 155, 161, 172, 184, 193, 223, 234, 254, 258, 277, 289, 295, 312, 326, 336, 351, 371, 379, 417, 454, 491, 520, 535, 556, 576, 602, 612, 644, 654, 663, 688, 700, 711, 722, 725, 749, 802, 806, 816, 848, 864, 876, 883, 892, 904, 914, 943, 968, 974, 988, 1010, 1049, 1056, 1076, 1116, 1133, 1140, 1169, 1182, 1192, 1213, 1230, 1257, 1267, 1294, 1313, 1322, 1333, 1341, 1353, 1366, 1378, 1394, 1451, 1458, 1467, 1474, 1475, 1479, 1492, 1496, 1505, 1518, 1562, 1580, 1626, 1640, 1649, 1659, 1693, 3020, 3024, 3029, 3034, 3074, 3093, 3119, 3130, 3158, 3222, 3242, 3246, 3456, 3482, 3497, 3518, 3567, 3575, 3582, 3588
Zero-point energy: 891.9 kJ/mol
Entropy at 298.15 K (vibrations below 60 cm^-1 counted as 60): 664.6 J/(mol K)
Rotational constants (GHz): 0.269, 0.220, 0.170

COc1cc(NN)nc(/C=N/O)n1, C6H9N5O2

22
C6H9N5O2
C -1.775 1.054 3.045
O -2.199 0.998 1.682
C -1.307 0.544 0.794
C -1.704 0.459 -0.528
C -0.745 -0.025 -1.421
N -1.043 -0.183 -2.746
N -0.029 -0.422 -3.693
N 0.485 -0.374 -1.030
C 0.741 -0.243 0.268
C 2.077 -0.602 0.768
N 2.988 -1.002 -0.030
O 4.158 -1.271 0.679
N -0.090 0.197 1.216
H -1.476 0.070 3.395
H -2.640 1.409 3.594
H -0.941 1.741 3.161
H -2.700 0.741 -0.831
H -1.794 0.377 -3.108
H 0.823 0.013 -3.352
H 0.159 -1.416 -3.686
H 2.255 -0.505 1.834
H 4.759 -1.559 -0.011

Vibrational wavenumbers, cm⁻¹: 63, 77, 103, 133, 143, 164, 181, 188, 231, 243, 269, 314, 360, 404, 440, 442, 500, 501, 635, 688, 709, 723, 787, 791, 838, 943, 961, 993, 998, 1011, 1086, 1103, 1168, 1185, 1214, 1261, 1268, 1315, 1367, 1380, 1416, 1459, 1485, 1496, 1497, 1510, 1526, 1609, 1641, 1683, 1714, 3061, 3142, 3160, 3173, 3218, 3471, 3545, 3639, 3838
Zero-point energy: 445.4 kJ/mol
Entropy at 298.15 K (vibrations below 60 cm^-1 counted as 60): 470.2 J/(mol K)
Rotational constants (GHz): 0.826, 0.633, 0.360